Reaction energies, calculated (isolated molecules, 298.15 K, machine-learned potential, ±0.6 kcal/mol)

reaction	type	reaction enthalpy (kcal/mol)	Gibbs energy of reaction (kcal/mol)
OCc1c[nH]c(C2CC2)n1 + [H][H] (hydrogen) → CC(C)c1nc(CO)c[nH]1	opening of the three-membered ring with hydrogen	-36.4	-28.4
CC(=O)OC1CCCC(c2ccccc2)N1 + C (methane) → CC (ethane) + O=COC1CCCC(c2ccccc2)N1	exchange of groups with methane	16.6	15.9
Nc1cccc2cc[nH]c12 + ClCl (chlorine) → Nc1c(Cl)ccc2cc[nH]c12 + Cl (hydrogen chloride)	chlorination of the aromatic ring	-30.7	-30.1
N#CC(Cl)CC1CC1 + [H][H] (hydrogen) → CC(C)CC(Cl)C#N	opening of the three-membered ring with hydrogen	-37.5	-29.4
COC(=CCC(C)=O)C1CC1 + [H][H] (hydrogen) → CCCC(=CCC(C)=O)OC	opening of the three-membered ring with hydrogen	-35.9	-28.0
C=CC=C(C)O + C=CC=C (1,3-butadiene) → C=CC1CC=CCC1(C)O	Diels-Alder reaction with 1,3-butadiene	-33.9	-18.2
C=C(C=CB(O)O)OC + C=CC=C (1,3-butadiene) → C=C(OC)C1CC=CCC1B(O)O	Diels-Alder reaction with 1,3-butadiene	-34.7	-19.3
N#CC1CCN(N)C1 + O (water) → NC(=O)C1CCN(N)C1	addition of water to the C≡N bond	-19.4	-7.7